Bond dissociation enthalpy by substituent, computed (isolated molecules, 298.15 K, ±2 kJ/mol):

substituent	molecule	product	bond dissociation enthalpy (kJ/mol)
bromo	O=C(NBr)NCO	O=C([N]Br)NCO + [H]	398
methyl	CNC(=O)NCO	C[N]C(=O)NCO + [H]	431
ethyl	CCNC(=O)NCO	CC[N]C(=O)NCO + [H]	434
aminomethyl	NCNC(=O)NCO	NC[N]C(=O)NCO + [H]	435
fluoromethyl	O=C(NCO)NCF	O=C([N]CF)NCO + [H]	444
H	NC(=O)NCO	[NH]C(=O)NCO + [H]	456
trimethylsilyl	C[Si](C)(C)NC(=O)NCO	C[Si](C)(C)[N]C(=O)NCO + [H]	460
silyl	O=C(N[SiH3])NCO	O=C([N][SiH3])NCO + [H]	464

substituent	molecule	product	bond dissociation enthalpy (kJ/mol)
formyl	O=CCSSCc1cccs1	O=C[CH]SSCc1cccs1 + [H]	361
4-methoxyphenyl	COc1ccc(CSSCc2cccs2)cc1	COc1ccc([CH]SSCc2cccs2)cc1 + [H]	362
dimethylamino	CN(C)CSSCc1cccs1	CN(C)[CH]SSCc1cccs1 + [H]	364
trimethylsilyl	C[Si](C)(C)CSSCc1cccs1	C[Si](C)(C)[CH]SSCc1cccs1 + [H]	382
phenoxy	c1ccc(OCSSCc2cccs2)cc1	[CH](Oc1ccccc1)SSCc1cccs1 + [H]	393
isopropyl	CC(C)CSSCc1cccs1	CC(C)[CH]SSCc1cccs1 + [H]	397
hydroxymethyl	OCCSSCc1cccs1	OC[CH]SSCc1cccs1 + [H]	397
H	CSSCc1cccs1	[CH2]SSCc1cccs1 + [H]	403